## Computed reaction energies (gas phase, 298.15 K, from a machine-learned potential, ±0.7 kcal/mol)

reaction: heat of reaction (kcal/mol)
- O=CCC(CC=O)[N+](=O)[O-] + methylamine (CN) → CN=CCC(CC=O)[N+](=O)[O-] + water (O): -6.4
- O=CCC(CC=O)[N+](=O)[O-] + methanol (CO) → COC(O)CC(CC=O)[N+](=O)[O-]: -11.5
- O=CCC(CCC(=O)O)B(O)O + methanol (CO) → COC(=O)CCC(CC=O)B(O)O + water (O): -6.0
- O=CCC(CCC(=O)O)B(O)O + hydrogen peroxide (OO) → O=C(O)CCC(CC(=O)O)B(O)O + water (O): -87.6
- O=CCC(CCO)B(O)O + hydrogen ([H][H]) → OCCC(CCO)B(O)O: -13.6
- O=CCC(CCO)B(O)O → O=CCC(CC=O)B(O)O + hydrogen ([H][H]): 16.2
- O=CCC(CCO)C1CCC1 + hydrogen cyanide (C#N) → N#CC(O)CC(CCO)C1CCC1: -14.1
- O=CCC(CCO)C1CCC1 + chlorine (ClCl) → O=CCC(CC(O)Cl)C1CCC1 + hydrogen chloride (Cl): -34.5
- O=CCC(CCl)CC(F)F + methylamine (CN) → CN=CCC(CCl)CC(F)F + water (O): -4.1
- O=CCC(CCl)CC(F)F → C=C(CC=O)CC(F)F + hydrogen chloride (Cl): 14.2
- O=CCC(CCl)COc1ccccc1 + methane (C) → CC(CCl)CC=O + anisole (COc1ccccc1): 5.5
- O=CCC(CCl)COc1ccccc1 + chlorine (ClCl) → O=CCC(CCl)C(Cl)Oc1ccccc1 + hydrogen chloride (Cl): -32.0